**Enthalpies of homolysis of N#CCC=Cc1cccc(S)c1 (calculated, isolated molecules, 298.15 K, ±2 kJ/mol)**

| bond | radicals formed | enthalpy of homolysis (kJ/mol) |
| --- | --- | --- |
| C-C | [C]#N + [CH2]C=Cc1cccc(S)c1 | 423.3 |
| C-C | [CH2]C#N + [CH]=Cc1cccc(S)c1 | 392.9 |
| C-C | [CH]=CCC#N + Sc1c[c]ccc1 | 491.8 |
| C-S | N#CCC=Cc1c[c]ccc1 + sulfanyl radical ([SH]) | 366.7 |
| C-H | N#C[CH]C=Cc1cccc(S)c1 + hydrogen atom ([H]) | 324.0 |
| C-H | N#CC[C]=Cc1cccc(S)c1 + hydrogen atom ([H]) | 460.8 |
| C-H | N#CCC=[C]c1cccc(S)c1 + hydrogen atom ([H]) | 439.6 |
| C-H | N#CCC=Cc1[c]ccc(S)c1 + hydrogen atom ([H]) | 476.7 |
| C-H | N#CCC=Cc1c[c]cc(S)c1 + hydrogen atom ([H]) | 472.0 |
| C-H | N#CCC=Cc1cc[c]c(S)c1 + hydrogen atom ([H]) | 473.7 |
| S-H | N#CCC=Cc1cccc([S])c1 + hydrogen atom ([H]) | 337.1 |
| C-H | N#CCC=Cc1[c]c(S)ccc1 + hydrogen atom ([H]) | 469.0 |